## Geometry (computed, isolated molecules, Å, at the energy minimum)

40
C11H17FN6O3S2
H 1.369 4.685 -1.448
H -1.269 -2.262 0.585
H 2.544 0.821 -1.666
H -4.616 -1.154 -0.349
N -3.678 -1.317 -0.011
N 2.885 -0.980 -0.574
H 1.999 -1.188 1.347
H -1.863 0.543 0.245
H -2.861 -1.467 2.522
C 1.965 -1.660 0.369
C -0.763 -1.304 0.534
S 1.896 5.755 1.257
H 2.226 -2.711 0.479
H -1.721 -2.788 2.908
N 0.362 -2.552 -1.285
C 0.568 -1.461 -0.210
C -1.580 -0.303 -0.380
H 0.641 6.155 1.502
C 0.750 -0.074 -0.874
O 0.844 0.767 0.290
H -2.540 -1.526 -1.671
H -1.945 -1.449 4.045
C -0.612 0.202 -1.484
N 1.304 3.993 -0.724
H -3.565 -2.322 0.084
C 2.102 -0.162 -1.538
C 1.070 2.087 0.129
H -0.778 1.239 -1.750
N -2.782 -0.807 -1.002
O 1.323 -2.861 -1.968
H 3.382 -1.685 -1.096
C 1.342 2.952 1.205
C -1.914 -1.720 2.992
H 2.011 -0.644 -2.511
O -0.732 -3.090 -1.373
N 1.046 2.707 -1.041
C 1.483 4.184 0.603
H 1.421 2.711 2.248
F -0.735 -0.555 -2.643
S -0.576 -0.761 2.257
SMILES: CS[C@H]1[C@H](NN)[C@H](F)[C@]2(Oc3cc(S)[nH]n3)CNC[C@@]12[N+](=O)[O-]

40
C11H17FN6O3S2
N -2.344 -0.998 -1.729
H -4.496 1.792 -4.180
S -3.460 1.184 -4.771
N -3.030 -0.676 -2.836
H -0.902 -2.052 0.764
N 0.271 2.498 1.552
C 0.690 0.100 1.819
C -1.778 1.082 -2.459
C 1.287 1.178 -0.371
C 0.139 -2.230 0.498
H -3.693 -1.321 -3.224
H 0.622 4.056 0.308
C -1.587 0.070 -1.499
H -0.388 0.158 1.967
O 3.235 -0.540 0.385
C 0.595 -1.594 3.977
F 0.599 2.157 -1.081
O 2.695 -2.401 1.334
H 2.311 1.200 -0.715
H 0.827 -2.455 3.354
S 1.482 -0.131 3.415
H -0.478 -1.410 3.990
H 0.454 4.439 1.898
H 1.910 -1.335 -1.798
N 0.305 -2.465 -0.963
H 0.932 -1.792 4.991
H -0.608 2.373 1.060
C 1.172 1.435 1.177
H -0.607 -2.653 -1.356
H 0.528 -3.067 1.067
C -2.732 0.559 -3.307
O -0.807 0.089 -0.391
C 0.937 -0.961 0.735
H 0.339 -1.041 -2.545
C 0.841 -1.240 -1.601
C 0.614 -0.175 -0.553
H -1.294 2.038 -2.524
N 0.847 3.769 1.253
H 2.155 1.704 1.557
N 2.415 -1.345 0.802
SMILES: CS[C@H]1[C@H](NN)[C@H](F)[C@@]2(Oc3cc(S)[nH]n3)CNC[C@]12[N+](=O)[O-]

40
C11H17FN6O3S2
H 2.736 -3.226 -2.718
O 0.683 0.323 -1.378
C -0.697 0.885 1.712
C 2.527 -0.070 -2.902
C -1.985 3.239 2.357
C -2.485 0.675 -0.178
H 0.427 -2.486 4.322
N -0.564 2.264 -0.393
C 0.434 -0.970 0.717
C 3.142 -1.236 -3.304
F 1.710 -0.465 0.931
H -2.215 0.470 -2.164
H 1.015 -0.296 3.306
O 0.370 2.847 0.126
C 1.532 -0.510 -2.011
N -2.453 -0.135 -1.386
S -1.954 1.502 2.846
H 0.528 -2.037 0.543
H -1.352 -1.178 1.883
H -2.636 3.743 3.067
N 0.175 -0.859 3.220
H 2.761 0.936 -3.195
C -0.423 -0.605 1.933
S 4.519 -1.521 -4.346
H -1.680 -1.843 -0.476
H -0.980 -1.505 -2.059
H 3.828 -1.656 -5.485
C -0.231 -0.232 -0.449
H -0.989 3.672 2.413
H 0.230 1.435 1.877
H -2.391 3.375 1.356
H -2.944 0.099 0.626
H -3.061 1.584 -0.315
N 1.516 -1.826 -1.860
N 0.482 -2.249 3.342
N 2.516 -2.249 -2.662
O -1.148 2.640 -1.398
C -1.345 -1.047 -1.145
C -1.024 0.953 0.219
H 1.428 -2.439 3.028
SMILES: CS[C@H]1[C@H](NN)[C@H](F)[C@@]2(Oc3cc(S)[nH]n3)CNC[C@@]12[N+](=O)[O-]

37
C9H22N4OS
H -0.254 -0.622 -2.704
H -3.412 -0.150 -2.361
H 1.327 2.265 -3.363
C 0.332 -1.963 -1.183
H -0.618 1.287 4.270
C 1.036 -0.662 1.422
N -0.141 1.184 3.385
H -1.074 -2.422 0.394
H 1.723 -0.356 0.636
H -1.115 -0.598 2.998
S 1.947 0.875 -1.494
H 1.502 -0.371 2.365
N -1.810 -0.801 -1.396
C 1.919 2.399 -2.460
H 1.826 -2.634 1.282
N -2.530 0.242 -2.064
H 0.073 -2.685 -1.958
C 0.168 0.696 -1.130
H 1.522 3.221 -1.870
H -1.983 -0.772 -0.398
O 0.483 2.289 0.690
C -0.374 -0.666 -1.620
H 0.072 -3.682 0.060
C -0.024 -2.600 0.167
H -0.012 2.101 2.978
H -2.740 1.010 -1.435
H 0.387 -2.534 2.274
H -1.274 1.469 0.250
H -1.887 0.777 2.202
H 1.410 2.121 0.471
H 1.413 -1.818 -1.258
C 0.839 -2.168 1.349
H 2.948 2.616 -2.737
C -0.238 1.122 0.298
N -0.229 0.047 1.243
C -0.918 0.343 2.480
H -0.293 1.440 -1.782
SMILES: CS[C@H]1[C@H](NN)CCCCN(CN)[C@H]1O